Geometry and vibrations, calculated (gas phase, Å, at the energy minimum)

**NCc1ccc2c(C(=O)O)c[nH]c2c1, C10H10N2O2**

Frequencies (harmonic, cm-1): 43, 69, 93, 121, 159, 206, 240, 258, 311, 339, 410, 433, 456, 465, 497, 556, 569, 621, 631, 633, 693, 758, 774, 789, 822, 829, 858, 865, 894, 950, 981, 1014, 1028, 1067, 1116, 1144, 1161, 1179, 1190, 1253, 1265, 1294, 1322, 1352, 1374, 1409, 1429, 1459, 1481, 1511, 1547, 1581, 1621, 1657, 1679, 1788, 2996, 3051, 3172, 3199, 3218, 3272, 3502, 3592, 3682, 3785
Zero-point energy: 501 kJ/mol
Entropy at 298.15 K (vibrations below 60 cm^-1 counted as 60): 453.4 J/(mol K)
Rotational constants (GHz): 1.874, 0.377, 0.316

24
C10H10N2O2
C 0.0592 -0.4586 1.3590
N -1.5526 -2.0545 3.0515
C 1.7685 2.2079 -0.3629
H 1.8806 1.7220 1.6825
H 0.2837 -0.4876 2.4160
H -1.7971 -2.0758 -0.9727
O 0.4842 1.5745 -3.6983
H -2.2615 -1.3360 3.1261
H -2.3572 -2.7881 1.1989
H -0.7546 -3.3448 1.6460
C 1.0747 1.6467 -1.4077
C -0.5540 -0.4014 -1.4171
N 1.4905 1.5218 0.7811
C -0.8084 -1.3865 0.8060
H 1.8405 3.3585 -3.9296
C 0.6107 0.4924 0.5032
C -1.1071 -1.3446 -0.5711
H -0.7910 -0.3777 -2.4702
C -1.4143 -2.4744 1.6591
H 2.4390 3.0489 -0.3674
C 1.0984 2.0858 -2.7919
H -1.8599 -2.8314 3.6200
C 0.3263 0.5416 -0.8730
O 1.9016 3.1613 -2.9874

**NCc1ccc2c(CN)c[nH]c2c1, C10H13N3**

Frequencies (harmonic, cm-1): 43, 69, 88, 140, 159, 212, 230, 243, 274, 310, 358, 406, 432, 452, 477, 517, 595, 616, 642, 682, 767, 776, 803, 810, 823, 859, 888, 894, 920, 950, 960, 1015, 1066, 1079, 1095, 1106, 1147, 1168, 1176, 1184, 1261, 1266, 1304, 1330, 1364, 1370, 1383, 1396, 1425, 1442, 1487, 1495, 1512, 1543, 1597, 1620, 1655, 1667, 1676, 2993, 3045, 3048, 3090, 3165, 3182, 3195, 3249, 3491, 3502, 3571, 3592, 3693
Zero-point energy: 580 kJ/mol
Entropy at 298.15 K (vibrations below 60 cm^-1 counted as 60): 453.3 J/(mol K)
Rotational constants (GHz): 1.889, 0.457, 0.381

26
C10H13N3
H -2.5597 -1.5315 -0.9707
N 0.3382 -2.5950 3.3250
H 1.8949 -1.1137 3.3385
H 0.3021 3.2579 -1.7402
H -1.1484 3.2715 -2.4431
C 0.8227 -1.2282 3.1459
H 2.2538 0.5760 1.7522
C 1.1434 0.7995 -0.0580
C 0.0223 0.3668 -0.7787
C -0.8159 -0.6089 -0.2012
H -2.3161 -0.1505 -3.0534
C 0.0110 1.7054 -3.0320
C -0.5166 0.6863 -2.0735
H 0.4695 -2.8880 4.2831
C -0.5797 -1.1563 1.0592
C 1.3846 0.2570 1.1910
H 0.3040 -0.6025 3.8759
C -1.6326 -0.0897 -2.2233
H 0.8731 -3.2289 2.7450
C 0.5310 -0.7110 1.7582
N -1.8195 -0.8700 -1.1019
H 1.8215 1.5340 -0.4731
H -1.2254 -1.9071 1.4931
H -0.4705 1.5753 -4.0015
H 1.0787 1.5471 -3.1919
N -0.1663 3.1044 -2.6246

**NCc1ccc2c(F)c[nH]c2c1, C9H9FN2**

Frequencies (harmonic, cm-1): 48, 103, 175, 205, 225, 258, 265, 294, 416, 426, 438, 480, 537, 598, 600, 619, 675, 764, 768, 780, 808, 816, 860, 894, 949, 964, 1015, 1068, 1094, 1096, 1163, 1171, 1184, 1256, 1271, 1302, 1335, 1370, 1386, 1426, 1456, 1489, 1511, 1548, 1611, 1639, 1656, 1678, 2993, 3050, 3173, 3197, 3203, 3281, 3501, 3591, 3700
Zero-point energy: 439 kJ/mol
Entropy at 298.15 K (vibrations below 60 cm^-1 counted as 60): 412.9 J/(mol K)
Rotational constants (GHz): 2.370, 0.565, 0.461

21
C9H9FN2
C 2.5921 1.5786 -0.3272
H -2.5319 -1.6646 -1.0806
H 0.0955 2.6266 -1.5280
H 2.6923 -1.1944 1.2195
C -1.1445 -0.2879 -0.2303
H -3.3694 -2.4882 0.9230
H -2.0064 1.3459 -1.3333
H -3.2684 -0.3128 -0.2390
H -0.0482 -1.7661 0.8629
N -2.5301 -1.9275 0.9708
H -2.5883 -1.3803 1.8202
C 0.0752 1.6768 -1.0133
N 2.4357 -0.3679 0.7165
F 3.0790 2.7156 -0.8322
C -1.0949 0.9542 -0.9006
C 1.2386 1.1523 -0.4346
C 1.1811 -0.0859 0.2389
C -0.0037 -0.8168 0.3474
C 3.3045 0.6499 0.3678
H 4.3438 0.6337 0.6392
C -2.4518 -1.0412 -0.1873

**NCc1ccc2c([N+](=O)[O-])c[nH]c2c1, C9H9N3O2**

Frequencies (harmonic, cm-1): 45, 69, 96, 140, 169, 209, 241, 261, 336, 342, 416, 433, 464, 472, 500, 580, 607, 626, 637, 751, 758, 776, 816, 825, 841, 858, 865, 896, 949, 982, 1012, 1063, 1071, 1108, 1161, 1169, 1184, 1247, 1260, 1296, 1328, 1362, 1379, 1420, 1427, 1447, 1478, 1510, 1550, 1557, 1581, 1629, 1659, 1679, 2998, 3055, 3175, 3200, 3230, 3286, 3504, 3594, 3680
Zero-point energy: 468 kJ/mol
Entropy at 298.15 K (vibrations below 60 cm^-1 counted as 60): 447.3 J/(mol K)
Rotational constants (GHz): 1.900, 0.386, 0.323

23
C9H9N3O2
H -1.0533 -3.3242 -0.7829
H 2.5572 2.5923 1.9219
C -1.6875 -2.5167 -0.4112
C 1.5421 2.1553 0.0064
N -2.1690 -2.9116 0.9092
O 2.7213 4.0784 -0.2885
N 1.3265 0.8452 1.7719
H -2.4857 -2.3797 -1.1484
N 1.9738 3.2488 -0.7975
C -0.1979 -0.8940 0.8030
H 1.4363 0.4763 2.6977
H -2.5930 -3.8278 0.8651
C 0.6786 1.0796 -0.3762
H -1.3267 -0.7320 -2.3888
H 0.0485 1.3231 -2.4243
H -0.2752 -1.5105 1.6873
C 0.5671 0.2698 0.7698
C -0.8725 -1.2476 -0.3530
O 1.5685 3.2905 -1.9548
C -0.0131 0.7122 -1.5375
C 1.9169 1.9812 1.3128
H -2.8863 -2.2700 1.2220
C -0.7766 -0.4386 -1.5039

**Nc1c[nH]c2cc(-c3ccccc3)ccc12, C14H12N2**

Frequencies (harmonic, cm-1): 55, 58, 92, 156, 166, 203, 216, 229, 269, 308, 362, 411, 416, 442, 493, 528, 574, 596, 606, 625, 652, 685, 710, 731, 761, 768, 773, 789, 804, 829, 859, 874, 921, 934, 962, 989, 1003, 1016, 1036, 1058, 1075, 1100, 1102, 1139, 1172, 1183, 1201, 1232, 1267, 1300, 1315, 1337, 1354, 1370, 1383, 1458, 1482, 1497, 1521, 1552, 1602, 1626, 1632, 1651, 1664, 1677, 3176, 3178, 3180, 3182, 3190, 3196, 3197, 3207, 3257, 3532, 3628, 3704
Zero-point energy: 595 kJ/mol
Entropy at 298.15 K (vibrations below 60 cm^-1 counted as 60): 468.9 J/(mol K)
Rotational constants (GHz): 1.811, 0.257, 0.230

28
C14H12N2
H 0.0709 2.8673 -4.2626
C 2.2779 -2.6258 2.3476
C -1.1357 1.1709 -1.6913
C 0.6226 -1.7271 3.8384
C 0.2631 1.0152 -1.5894
H 1.8139 1.7806 -2.8051
H 1.9281 0.2011 -0.4759
C 1.7202 -1.9077 1.2968
H 0.1947 -1.6460 4.8279
C -0.1691 2.2866 -3.3892
C -1.3856 1.9859 -2.8428
H 2.1348 -2.0021 0.3022
C 0.8525 0.2853 -0.5586
N 0.8321 1.6865 -2.6367
H -3.2774 2.6221 -2.5875
C -1.9612 0.5561 -0.7418
C 0.0235 -0.3081 0.3859
H -0.7831 -0.3637 2.9671
H 3.1337 -3.2613 2.1676
C -1.3794 -0.1686 0.2801
H 2.1662 -3.0949 4.4412
H -2.6375 3.0138 -4.0460
C 0.0661 -1.0088 2.7869
H -2.0075 -0.6699 1.0035
C 1.7318 -2.5378 3.6236
N -2.6657 2.3081 -3.3265
C 0.6083 -1.0851 1.5006
H -3.0380 0.6275 -0.8161

**Nc1c[nH]c2cc(C(=O)O)ccc12, C9H8N2O2**

Frequencies (harmonic, cm-1): 60, 82, 156, 164, 203, 234, 248, 254, 346, 393, 427, 455, 536, 562, 592, 598, 607, 631, 692, 740, 757, 775, 779, 792, 811, 839, 912, 942, 970, 1075, 1090, 1112, 1140, 1183, 1192, 1264, 1273, 1335, 1373, 1385, 1398, 1468, 1497, 1544, 1607, 1626, 1662, 1678, 1787, 3188, 3203, 3225, 3257, 3534, 3629, 3701, 3781
Zero-point energy: 423 kJ/mol
Entropy at 298.15 K (vibrations below 60 cm^-1 counted as 60): 429.9 J/(mol K)
Rotational constants (GHz): 2.180, 0.471, 0.388

21
C9H8N2O2
C 0.1628 2.1799 -0.8770
C 0.5248 -0.6763 1.5880
H 0.0809 -4.1996 2.6468
O 0.2454 -3.2664 2.4647
N -0.8702 0.5797 -2.0713
C 0.6701 0.6228 1.1444
C -0.1163 -1.6433 0.7851
H 1.5583 3.3225 0.0160
N 0.6489 3.4134 -0.4124
C -0.4751 1.9068 -2.0571
O -0.8222 -3.9162 0.6103
H 1.1505 1.3628 1.7698
C -0.6243 -1.3258 -0.4671
H 0.8958 -0.9663 2.5586
H 0.7022 4.1057 -1.1435
H -1.1140 -2.0890 -1.0553
H -0.6889 2.5540 -2.8897
C 0.1736 0.9661 -0.1206
C -0.2804 -3.0405 1.2408
H -1.3486 0.1260 -2.8245
C -0.4733 -0.0162 -0.9059